Molecules relaxed and distorted: calculated positions (Å); atoms in the order of the SMILES, hydrogens last

## C=CCCC(=C=O)c1ccc([N+](=O)[O-])cc1

0.587 eV higher:
atom x y z
C1 -1.544 2.330 1.994
C2 -0.513 2.943 1.307
C3 0.755 2.318 1.053
C4 0.981 2.159 -0.507
C5 -0.022 1.121 -1.061
C6 -1.018 1.577 -1.792
O7 -1.849 1.992 -2.492
C8 0.099 -0.291 -0.825
C9 -0.993 -1.173 -1.147
C10 -0.869 -2.536 -0.914
C11 0.220 -3.037 -0.275
N12 0.278 -4.492 0.005
O13 1.355 -4.904 0.558
O14 -0.587 -5.189 -0.365
C15 1.295 -2.221 0.112
C16 1.200 -0.860 -0.191
H17 -1.445 1.329 2.348
H18 -2.471 2.857 2.146
H19 -0.740 3.964 0.966
H20 1.607 2.922 1.375
H21 0.826 1.357 1.541
H22 1.988 1.819 -0.720
H23 0.833 3.052 -1.006
H24 -1.877 -0.834 -1.644
H25 -1.652 -3.211 -1.236
H26 2.126 -2.645 0.574
H27 2.027 -0.239 0.117

Relaxed:
atom x y z
C1 -1.539 2.329 1.989
C2 -0.552 2.941 1.336
C3 0.767 2.313 1.020
C4 0.961 2.118 -0.491
C5 -0.006 1.113 -1.077
C6 -0.997 1.578 -1.820
O7 -1.852 1.999 -2.482
C8 0.067 -0.323 -0.802
C9 -0.971 -1.193 -1.170
C10 -0.891 -2.551 -0.921
C11 0.240 -3.048 -0.287
N12 0.328 -4.482 -0.013
O13 1.334 -4.893 0.551
O14 -0.608 -5.186 -0.365
C15 1.282 -2.222 0.096
C16 1.190 -0.863 -0.163
H17 -1.422 1.317 2.355
H18 -2.480 2.822 2.180
H19 -0.702 3.955 0.978
H20 1.578 2.945 1.390
H21 0.845 1.352 1.531
H22 1.982 1.796 -0.702
H23 0.835 3.078 -0.996
H24 -1.857 -0.803 -1.655
H25 -1.686 -3.224 -1.202
H26 2.144 -2.646 0.585
H27 2.007 -0.220 0.132

## CN(C)[C@@H]1N[C@@H]1CCO

Relaxed:
atom x y z
C1 -1.213 -0.032 1.681
N2 -0.029 0.453 0.977
C3 0.679 1.440 1.787
C4 0.836 -0.643 0.654
N5 1.820 -0.469 -0.413
C6 0.667 -1.374 -0.619
C7 -0.410 -1.105 -1.659
C8 -0.436 0.266 -2.322
O9 -0.942 1.302 -1.510
H10 -1.876 0.804 1.890
H11 -1.740 -0.748 1.055
H12 -0.951 -0.518 2.629
H13 0.024 2.289 1.974
H14 1.560 1.787 1.252
H15 0.995 1.021 2.751
H16 1.220 -1.187 1.517
H17 1.621 0.412 -0.880
H18 0.972 -2.413 -0.587
H19 -0.262 -1.836 -2.456
H20 -1.396 -1.307 -1.232
H21 0.569 0.510 -2.692
H22 -1.085 0.207 -3.195
H23 -0.624 1.141 -0.601

9.381 eV higher:
atom x y z
C1 -1.352 -0.131 1.561
N2 -0.019 0.420 0.920
C3 0.837 1.346 1.975
C4 0.841 -0.394 0.813
N5 1.702 -0.607 -0.189
C6 0.565 -1.342 -0.508
C7 -0.461 -1.264 -1.526
C8 -0.434 0.276 -2.320
O9 -0.936 1.315 -1.440
H10 -1.990 0.920 1.924
H11 -1.739 -0.967 1.121
H12 -0.829 -0.544 2.739
H13 -0.066 2.164 1.684
H14 1.643 1.660 1.323
H15 1.053 0.950 2.884
H16 1.419 -1.121 1.644
H17 1.472 0.272 -0.932
H18 1.070 -2.506 -0.633
H19 -0.246 -1.881 -2.517
H20 -1.432 -1.304 -1.070
H21 0.489 0.452 -2.522
H22 -0.951 0.247 -3.300
H23 -0.579 1.068 -0.526

## FC/C=C/c1cccs1

0.391 eV higher:
atom x y z
F1 0.732 1.447 3.665
C2 1.349 1.518 2.418
C3 0.833 0.446 1.529
C4 0.219 0.709 0.370
C5 -0.283 -0.269 -0.577
C6 -0.962 0.000 -1.740
C7 -1.337 -1.169 -2.451
C8 -0.917 -2.208 -1.786
S9 -0.095 -1.969 -0.362
H10 1.146 2.505 2.002
H11 2.420 1.414 2.594
H12 0.985 -0.577 1.858
H13 0.070 1.744 0.079
H14 -1.185 1.006 -2.061
H15 -1.881 -1.166 -3.382
H16 -1.079 -3.330 -2.128

Relaxed:
atom x y z
F1 0.732 1.447 3.665
C2 1.349 1.518 2.418
C3 0.833 0.446 1.529
C4 0.219 0.709 0.370
C5 -0.283 -0.269 -0.577
C6 -0.962 0.000 -1.740
C7 -1.337 -1.169 -2.451
C8 -0.931 -2.310 -1.818
S9 -0.095 -1.969 -0.362
H10 1.146 2.505 2.002
H11 2.420 1.414 2.594
H12 0.985 -0.577 1.858
H13 0.070 1.744 0.079
H14 -1.185 1.006 -2.061
H15 -1.881 -1.166 -3.382
H16 -1.079 -3.330 -2.128

## C/C(=C/C(N)=O)N(C)C

1.404 eV higher:
atom x y z
C1 -0.476 -1.453 -1.635
C2 0.066 -0.412 -0.506
C3 1.282 -0.323 -0.234
C4 1.922 0.864 0.454
N5 3.323 0.647 0.755
O6 1.441 1.921 0.627
N7 -1.050 0.107 0.125
C8 -2.420 0.173 -0.433
C9 -0.927 0.634 1.437
H10 -0.771 -0.895 -2.473
H11 -1.261 -2.059 -1.316
H12 0.467 -2.009 -1.866
H13 1.980 -1.042 -0.710
H14 3.686 -0.312 0.895
H15 3.677 1.301 1.347
H16 -2.344 0.040 -1.491
H17 -3.069 -0.617 0.096
H18 -2.822 1.090 -0.222
H19 -0.767 1.719 1.506
H20 -0.065 0.082 1.921
H21 -1.842 0.368 2.068

Relaxed:
atom x y z
C1 -0.398 -1.423 -1.636
C2 -0.022 -0.464 -0.538
C3 1.306 -0.305 -0.249
C4 1.932 0.822 0.439
N5 3.261 0.623 0.747
O6 1.404 1.905 0.658
N7 -1.045 0.149 0.106
C8 -2.394 0.161 -0.422
C9 -0.923 0.654 1.456
H10 -0.712 -0.883 -2.530
H11 -1.212 -2.083 -1.339
H12 0.466 -2.024 -1.905
H13 1.984 -0.998 -0.728
H14 3.599 -0.314 0.867
H15 3.685 1.338 1.310
H16 -2.397 0.033 -1.497
H17 -3.013 -0.620 0.032
H18 -2.849 1.126 -0.200
H19 -0.735 1.725 1.485
H20 -0.093 0.156 1.953
H21 -1.846 0.419 1.989

## O=C(O)CCO[P@@](=O)(O)OP(=O)(O)O

0.377 eV higher:
atom x y z
O1 -1.631 0.084 -1.224
C2 -2.005 0.992 -0.562
O3 -2.643 2.060 -1.127
C4 -1.987 1.120 0.916
C5 -0.840 0.248 1.522
O6 0.357 0.868 1.062
P7 1.655 0.006 0.854
O8 2.742 0.716 0.230
O9 1.911 -0.564 2.345
O10 1.197 -1.283 0.082
P11 1.504 -1.641 -1.457
O12 2.487 -2.675 -1.619
O13 1.818 -0.263 -2.141
O14 0.108 -2.020 -2.032
H15 -2.632 1.924 -2.105
H16 -2.972 0.829 1.321
H17 -1.913 2.126 1.205
H18 -0.895 0.322 2.613
H19 -0.924 -0.736 1.141
H20 2.725 -1.073 2.405
H21 2.452 0.278 -1.583
H22 -0.582 -1.282 -1.837

Relaxed:
atom x y z
O1 -1.615 0.071 -1.217
C2 -2.030 1.004 -0.575
O3 -2.634 2.053 -1.135
C4 -1.973 1.121 0.924
C5 -0.869 0.279 1.513
O6 0.374 0.859 1.082
P7 1.665 0.004 0.876
O8 2.745 0.738 0.231
O9 1.930 -0.546 2.324
O10 1.203 -1.275 0.076
P11 1.500 -1.649 -1.488
O12 2.472 -2.713 -1.600
O13 1.824 -0.256 -2.130
O14 0.084 -1.999 -2.026
H15 -2.652 1.897 -2.090
H16 -2.938 0.791 1.312
H17 -1.853 2.167 1.197
H18 -0.900 0.302 2.600
H19 -0.936 -0.750 1.165
H20 2.736 -1.067 2.395
H21 2.433 0.268 -1.577
H22 -0.571 -1.302 -1.859

## CC/N=C/C=C\N(C)C

Relaxed:
atom x y z
C1 -0.505 0.015 4.036
C2 -1.300 -0.304 2.779
N3 -0.488 -1.067 1.852
C4 -0.284 -0.548 0.701
C5 0.552 -1.231 -0.267
C6 0.881 -0.922 -1.546
N7 0.448 0.056 -2.404
C8 -0.477 1.072 -1.968
C9 1.380 0.477 -3.430
H10 0.355 0.637 3.794
H11 -1.123 0.545 4.759
H12 -0.141 -0.903 4.491
H13 -2.166 -0.913 3.046
H14 -1.675 0.623 2.323
H15 -0.720 0.423 0.458
H16 0.996 -2.140 0.114
H17 1.592 -1.586 -2.023
H18 -0.797 1.646 -2.835
H19 -1.353 0.607 -1.523
H20 -0.035 1.763 -1.241
H21 2.092 1.225 -3.063
H22 1.940 -0.383 -3.788
H23 0.831 0.905 -4.267

7.196 eV higher:
atom x y z
C1 -0.621 -0.101 4.053
C2 -1.434 -0.514 2.737
N3 -0.365 -1.016 1.812
C4 -0.340 -0.496 0.607
C5 0.681 -1.127 -0.344
C6 0.774 -1.044 -1.474
N7 0.435 0.104 -2.349
C8 -0.540 1.215 -1.988
C9 1.350 0.362 -3.370
H10 0.163 0.617 3.897
H11 -1.287 0.607 4.618
H12 -0.255 -0.785 4.541
H13 -2.396 -0.977 3.037
H14 -1.756 0.659 2.364
H15 -0.735 0.406 0.438
H16 1.031 -2.229 0.153
H17 1.511 -1.631 -1.765
H18 -0.992 1.710 -2.955
H19 -1.465 0.727 -1.611
H20 0.069 1.859 -1.381
H21 2.239 1.008 -3.173
H22 2.109 -0.328 -3.696
H23 0.760 0.804 -4.507